## Electron affinities of radicals (computed, isolated molecules, 298.15 K, ±2 kJ/mol)

| radical | anion | electron affinity (kJ/mol) |
| --- | --- | --- |
| N#C[CH]C=CC1CC1 | N#C[CH-]C=CC1CC1 | 157.8 |
| [CH2]C(=O)Oc1cc(C(N)=O)ccn1 | [CH2-]C(=O)Oc1cc(C(N)=O)ccn1 | 247.3 |
| N#Cc1cccnc1C([NH])=O | N#Cc1cccnc1C([NH-])=O | 323.5 |
| CC(=O)Oc1cc(C([NH])=O)ccn1 | CC(=O)Oc1cc(C([NH-])=O)ccn1 | 339.7 |